**Enthalpies of homolysis of O=C(C=CCCO)OCc1ccco1 (computed, isolated molecules, 298.15 K, machine-learned potential, ±2 kJ/mol)**

bond,radicals formed,enthalpy of homolysis (kJ/mol)
C-H,O=C(C=CCCO)OCc1[c]cco1 + [H],505.4
C-H,O=C(C=CCCO)OCc1c[c]co1 + [H],501.9
C-H,O=C(C=CCCO)OCc1cc[c]o1 + [H],500.7
C-H,O=C([C]=CCCO)OCc1ccco1 + [H],469.8
C-C,[CH2]OC(=O)C=CCCO + [c]1ccco1,458.1
C-H,O=C(C=[C]CCO)OCc1ccco1 + [H],452.5
O-H,[O]CCC=CC(=O)OCc1ccco1 + [H],443.4
C-C,O=[C]OCc1ccco1 + [CH]=CCCO,440.7
C-C,[CH]=CC(=O)OCc1ccco1 + [CH2]CO,432.4
C-O,O=[C]C=CCCO + [O]Cc1ccco1,418.4
C-H,O=C(C=CC[CH]O)OCc1ccco1 + [H],398.0
C-O,[CH2]CC=CC(=O)OCc1ccco1 + [OH],395.4
C-H,O=C(C=CCCO)O[CH]c1ccco1 + [H],361.2
C-H,O=C(C=C[CH]CO)OCc1ccco1 + [H],360.3
C-O,[O]C(=O)C=CCCO + [CH2]c1ccco1,303.8
C-C,[CH2]C=CC(=O)OCc1ccco1 + [CH2]O,294.1